Conformers, calculated (gas phase, atoms numbered as in the SMILES, hydrogens last, from a machine-learned potential, ±0.4 kJ/mol)

**COC(=O)[C@@H]1C[C@@H](OC)[C@](C(=O)C[C@H]2CCCCO2)([N+](=O)[O-])C1**

conformer: shape | ΔE (kJ/mol)
- 1: C1-O2-C3-O4 5°; O2-C3-C5-C6 -173°; C6-C7-O8-C9 -81°; C7-C10-C11-O12 -127°; C10-C11-C13-C14 125°; C13 on C14 equatorial | 0.00
- 2: C1-O2-C3-O4 0°; O2-C3-C5-C6 -97°; C6-C7-O8-C9 -129°; C7-C10-C11-O12 83°; C10-C11-C13-C14 -76°; C13 on C14 equatorial | 2.61
- 3: C1-O2-C3-O4 1°; O2-C3-C5-C6 -170°; C6-C7-O8-C9 -77°; C7-C10-C11-O12 71°; C10-C11-C13-C14 79°; C13 on C14 equatorial | 6.94
- 4: C1-O2-C3-O4 3°; O2-C3-C5-C6 -169°; C6-C7-O8-C9 -83°; C7-C10-C11-O12 134°; C10-C11-C13-C14 -60°; C13 on C14 equatorial | 7.62

**C=Cc1cccc(C(=O)OCF)c1**

- 1: C1-C2-C3-C4 -172°; C6-C7-C8-O9 -178°; C7-C8-O10-C11 -178°; C8-O10-C11-F12 84° | 0.00
- 2: C1-C2-C3-C4 6°; C6-C7-C8-O9 179°; C7-C8-O10-C11 178°; C8-O10-C11-F12 -84° | 0.02
- 3: C1-C2-C3-C4 172°; C6-C7-C8-O9 -3°; C7-C8-O10-C11 178°; C8-O10-C11-F12 -85° | 0.17
- 4: C1-C2-C3-C4 7°; C6-C7-C8-O9 1°; C7-C8-O10-C11 -178°; C8-O10-C11-F12 85° | 0.27
- 5: C1-C2-C3-C4 -175°; C6-C7-C8-O9 1°; C7-C8-O10-C11 179°; C8-O10-C11-F12 -179° | 5.45